Tautomeric equilibria (computed, isolated molecules, 298.15 K, ±3 kJ/mol)

{"tautomer_a": "NC(=O)CNC(=O)c1cccc(C(=O)O)c1", "tautomer_b": "N=C(O)CN=C(O)c1cccc(C(=O)O)c1", "delta_h_a_to_b_kj_per_mol": 109.3, "delta_g_a_to_b_kj_per_mol": 108.2}
{"tautomer_a": "NC(=O)CNC(=O)c1cccc(C(=O)O)c1", "tautomer_b": "NC(O)=CNC(=O)c1cccc(C(=O)O)c1", "delta_h_a_to_b_kj_per_mol": 86.3, "delta_g_a_to_b_kj_per_mol": 88.4}
{"tautomer_a": "NC(=O)CNC(=O)c1cccc(C(=O)O)c1", "tautomer_b": "N=C(O)CNC(=O)c1cccc(C(=O)O)c1", "delta_h_a_to_b_kj_per_mol": 63.9, "delta_g_a_to_b_kj_per_mol": 63.4}
{"tautomer_a": "NC(=O)CNC(=O)c1cccc(C(=O)O)c1", "tautomer_b": "NC(=O)CN=C(O)c1cccc(C(=O)O)c1", "delta_h_a_to_b_kj_per_mol": 46.3, "delta_g_a_to_b_kj_per_mol": 48.0}